**Computed conformers (gas phase, atoms numbered as in the SMILES, hydrogens last, ±0.4 kJ/mol)**

Nc1ccc([C@@H]2C[N@@]2B(O)O)cc1:

conformer  shape                                                                                           energy above the lowest (kJ/mol)
1          H14-N1-C2-C3 -156°; C4-C5-C6-C7 53°; C7-N8-B9-O10 140°; N8-B9-O10-H21 0°; N8-B9-O11-H22 -174°   0.00
2          H14-N1-C2-C3 -27°; C4-C5-C6-C7 -123°; C7-N8-B9-O10 142°; N8-B9-O10-H21 1°; N8-B9-O11-H22 -174°  0.14
3          H14-N1-C2-C3 28°; C4-C5-C6-C7 54°; C7-N8-B9-O10 124°; N8-B9-O10-H21 175°; N8-B9-O11-H22 0°      2.31
4          H14-N1-C2-C3 157°; C4-C5-C6-C7 -119°; C7-N8-B9-O10 125°; N8-B9-O10-H21 175°; N8-B9-O11-H22 0°   2.78
5          H14-N1-C2-C3 156°; C4-C5-C6-C7 54°; C7-N8-B9-O10 -49°; N8-B9-O10-H21 -175°; N8-B9-O11-H22 175°  14.97

Nc1ccc([C@@H]2C[N@]2OC(F)(F)F)cc1:

conformer  shape                                                                         energy above the lowest (kJ/mol)
1          H16-N1-C2-C3 -156°; C4-C5-C6-C7 -176°; C7-N8-O9-C10 -178°; N8-O9-C10-F11 58°  0.00
2          H16-N1-C2-C3 157°; C4-C5-C6-C7 172°; C7-N8-O9-C10 180°; N8-O9-C10-F11 178°    0.77
3          H16-N1-C2-C3 25°; C4-C5-C6-C7 162°; C7-N8-O9-C10 177°; N8-O9-C10-F11 -64°     0.88
4          H16-N1-C2-C3 26°; C4-C5-C6-C7 157°; C7-N8-O9-C10 173°; N8-O9-C10-F11 -63°     0.99